Reaction thermochemistry (computed, isolated molecules, 298.15 K, ±3 kJ/mol)

{"reaction": "CC(C)(C)CC=CCS + hydrogen bromide (Br) ⇌ CC(C)(C)CC(Br)CCS", "delta_h_kj_per_mol": -60.2, "delta_g_kj_per_mol": -12.2}
{"reaction": "CC(C)(C)CC=CCS + methane (C) ⇌ CC=CCC(C)(C)C + methanethiol (CS)", "delta_h_kj_per_mol": 16.2, "delta_g_kj_per_mol": 6.4}
{"reaction": "CC(C)(C)CC=CCS + 1,3-butadiene (C=CC=C) ⇌ CC(C)(C)CC1CC=CCC1CS", "delta_h_kj_per_mol": -151.9, "delta_g_kj_per_mol": -85.5}
{"reaction": "CC(C)(C)CC=CCS + hydrogen ([H][H]) ⇌ CC(C)(C)CCCCS", "delta_h_kj_per_mol": -112.1, "delta_g_kj_per_mol": -77.1}
{"reaction": "CC(C)(C)CC=CCS + hydrogen chloride (Cl) ⇌ CC(C)(C)CC(Cl)CCS", "delta_h_kj_per_mol": -57.4, "delta_g_kj_per_mol": -8.9}
{"reaction": "CC(C)(C)CC=CCS + bromine (BrBr) ⇌ CC(C)(C)CC(Br)C(Br)CS", "delta_h_kj_per_mol": -114.8, "delta_g_kj_per_mol": -63.0}
{"reaction": "CC(C)(C)CC=CCS + methane (C) ⇌ C=CCS + CCC(C)(C)C", "delta_h_kj_per_mol": 25.6, "delta_g_kj_per_mol": 16.5}
{"reaction": "CC(C)(C)CC=CCS + hydrogen chloride (Cl) ⇌ CC(C)(C)CCC(Cl)CS", "delta_h_kj_per_mol": -60.5, "delta_g_kj_per_mol": -13.8}
{"reaction": "COCC(=O)OCC1CC1 + hydrogen ([H][H]) ⇌ CCCCOC(=O)COC", "delta_h_kj_per_mol": -150.2, "delta_g_kj_per_mol": -118.3}
{"reaction": "COCC(=O)OCC1CC1 + water (O) ⇌ COCC(=O)O + hydroxymethylcyclopropane (OCC1CC1)", "delta_h_kj_per_mol": 18.4, "delta_g_kj_per_mol": 10.7}
{"reaction": "COCC(=O)OCC1CC1 + hydrogen ([H][H]) ⇌ COCC(=O)OCC(C)C", "delta_h_kj_per_mol": -158.4, "delta_g_kj_per_mol": -125.8}
{"reaction": "COCC(=O)OCC1CC1 + chlorine (ClCl) ⇌ O=C(COCCl)OCC1CC1 + hydrogen chloride (Cl)", "delta_h_kj_per_mol": -136.0, "delta_g_kj_per_mol": -132.0}
{"reaction": "COCC(=O)OCC1CC1 + methane (C) ⇌ CCOC + O=COCC1CC1", "delta_h_kj_per_mol": 25.4, "delta_g_kj_per_mol": 16.2}
{"reaction": "COCC(=O)OCC1CC1 + methane (C) ⇌ CC(=O)OCC1CC1 + dimethyl ether (COC)", "delta_h_kj_per_mol": 8.6, "delta_g_kj_per_mol": -0.8}
{"reaction": "COCC(=O)OCC1CC1 + chlorine (ClCl) ⇌ COC(Cl)C(=O)OCC1CC1 + hydrogen chloride (Cl)", "delta_h_kj_per_mol": -120.3, "delta_g_kj_per_mol": -119.0}
{"reaction": "N#CCC(=O)OC(=O)CC=O + water (O) ⇌ N#CCC(=O)O + O=CCC(=O)O", "delta_h_kj_per_mol": -40.4, "delta_g_kj_per_mol": -50.0}
{"reaction": "N#CCC(=O)OC(=O)CC=O + methylamine (CN) ⇌ CN=CCC(=O)OC(=O)CC#N + water (O)", "delta_h_kj_per_mol": -29.7, "delta_g_kj_per_mol": -21.5}
{"reaction": "N#CCC(=O)OC(=O)CC=O + chlorine (ClCl) ⇌ N#CCC(=O)OC(=O)C(Cl)C=O + hydrogen chloride (Cl)", "delta_h_kj_per_mol": -91.8, "delta_g_kj_per_mol": -89.0}
{"reaction": "N#CCC(=O)OC(=O)CC=O + hydroxylamine (NO) ⇌ N#CCC(=O)OC(=O)CC=NO + water (O)", "delta_h_kj_per_mol": -58.8, "delta_g_kj_per_mol": -49.3}
{"reaction": "N#CCC(=O)OC(=O)CC=O + methane (C) ⇌ acetonitrile (CC#N) + CC(=O)OC(=O)CC=O", "delta_h_kj_per_mol": -17.1, "delta_g_kj_per_mol": -23.8}
{"reaction": "N#CCC(=O)OC(=O)CC=O + hydrogen peroxide (OO) ⇌ N#CCC(=O)OC(=O)CC(=O)O + water (O)", "delta_h_kj_per_mol": -370.0, "delta_g_kj_per_mol": -363.1}
{"reaction": "N#CCC(=O)OC(=O)CC=O + hydrogen ([H][H]) ⇌ N#CCC(=O)OC(=O)CCO", "delta_h_kj_per_mol": -89.6, "delta_g_kj_per_mol": -50.3}
{"reaction": "N#CCC(=O)OC(=O)CC=O + water (O) ⇌ N#CCC(=O)OC(=O)CC(O)O", "delta_h_kj_per_mol": -37.6, "delta_g_kj_per_mol": 12.5}
{"reaction": "N#Cc1ccc(C(=O)O)cc1N + chlorine (ClCl) ⇌ N#Cc1cc(Cl)c(C(=O)O)cc1N + hydrogen chloride (Cl)", "delta_h_kj_per_mol": -93.1, "delta_g_kj_per_mol": -91.0}
{"reaction": "N#Cc1ccc(C(=O)O)cc1N + nitric acid (O[N+](=O)[O-]) ⇌ N#Cc1c(N)cc(C(=O)O)cc1[N+](=O)[O-] + water (O)", "delta_h_kj_per_mol": -99.0, "delta_g_kj_per_mol": -92.5}
{"reaction": "N#Cc1ccc(C(=O)O)cc1N + methane (C) ⇌ hydrogen cyanide (C#N) + Cc1ccc(C(=O)O)cc1N", "delta_h_kj_per_mol": 39.0, "delta_g_kj_per_mol": 37.4}
{"reaction": "N#Cc1ccc(C(=O)O)cc1N ⇌ N#Cc1ccccc1N + carbon dioxide (O=C=O)", "delta_h_kj_per_mol": -20.4, "delta_g_kj_per_mol": -64.9}
{"reaction": "N#Cc1ccc(C(=O)O)cc1N + methane (C) ⇌ Cc1ccc(C#N)c(N)c1 + formic acid (O=CO)", "delta_h_kj_per_mol": 35.8, "delta_g_kj_per_mol": 24.5}
{"reaction": "N#Cc1ccc(C(=O)O)cc1N + chlorine (ClCl) ⇌ N#Cc1c(N)cc(C(=O)O)cc1Cl + hydrogen chloride (Cl)", "delta_h_kj_per_mol": -113.8, "delta_g_kj_per_mol": -111.5}
{"reaction": "N#Cc1ccc(C(=O)O)cc1N + methanol (CO) ⇌ COC(=O)c1ccc(C#N)c(N)c1 + water (O)", "delta_h_kj_per_mol": -21.7, "delta_g_kj_per_mol": -16.6}
{"reaction": "N#Cc1ccc(C(=O)O)cc1N + water (O) ⇌ NC(=O)c1ccc(C(=O)O)cc1N", "delta_h_kj_per_mol": -78.7, "delta_g_kj_per_mol": -29.5}